## Calculated enthalpies of isomers (isolated molecules, 298.15 K, machine-learned potential, ±0.2 kcal/mol)

### C9H14O

isomer,relative enthalpy (kcal/mol)
CC(=O)[C@@H]1C[C@H]1C1CCC1,0.0
CC(=O)[C@@H]1C[C@@H]1C1CCC1,1.1

### C11H16O3S

isomer,relative enthalpy (kcal/mol)
C[C@@H]1CC[C@@H]2SC[C@@H](C=O)C[C@]12C(=O)O,0.0
C[C@@H]1CC[C@@H]2SC[C@@H](C=O)C[C@@]12C(=O)O,0.0
C[C@@H]1CC[C@H]2SC[C@@H](C=O)C[C@@]12C(=O)O,0.1
C[C@@H]1CC[C@H]2SC[C@@H](C=O)C[C@]12C(=O)O,4.1